Tautomers (computed, gas phase, 298.15 K, machine-learned potential, ±0.6 kcal/mol)

{"tautomer_a": "N#Cc1cccc(C(=O)CCc2ccccc2)c1", "tautomer_b": "N#Cc1cccc(C(O)=CCc2ccccc2)c1", "delta_h_a_to_b_kcal_per_mol": 10.3, "delta_g_a_to_b_kcal_per_mol": 9.9, "b_at_equilibrium": "<1"}
{"tautomer_a": "N#Cc1cccc(C(=O)CCl)c1", "tautomer_b": "N#Cc1cccc(C(O)=CCl)c1", "delta_h_a_to_b_kcal_per_mol": 5.6, "delta_g_a_to_b_kcal_per_mol": 5.8, "b_at_equilibrium": "<1"}
{"tautomer_a": "N#Cc1cccc(C(=O)CN)c1", "tautomer_b": "N#Cc1cccc(C(O)=CN)c1", "delta_h_a_to_b_kcal_per_mol": 5.4, "delta_g_a_to_b_kcal_per_mol": 5.9, "b_at_equilibrium": "<1"}
{"tautomer_a": "N#Cc1cccc(C(=O)CN)c1", "tautomer_b": "N#Cc1cccc(C(O)C=N)c1", "delta_h_a_to_b_kcal_per_mol": 7.8, "delta_g_a_to_b_kcal_per_mol": 8.7, "b_at_equilibrium": "<1"}
{"tautomer_a": "N#Cc1cccc(C(=O)CO)c1", "tautomer_b": "N#Cc1cccc(C(O)=CO)c1", "delta_h_a_to_b_kcal_per_mol": 8.4, "delta_g_a_to_b_kcal_per_mol": 8.0, "b_at_equilibrium": "<1"}
{"tautomer_a": "N#Cc1cccc(C(=O)CO)c1", "tautomer_b": "N#Cc1cccc(C(O)C=O)c1", "delta_h_a_to_b_kcal_per_mol": 4.7, "delta_g_a_to_b_kcal_per_mol": 4.8, "b_at_equilibrium": "<1"}
{"tautomer_a": "N#Cc1cccc(C(=O)CS)c1", "tautomer_b": "N#Cc1cccc(C(O)C=S)c1", "delta_h_a_to_b_kcal_per_mol": 13.9, "delta_g_a_to_b_kcal_per_mol": 14.4, "b_at_equilibrium": "<1"}
{"tautomer_a": "N#Cc1cccc(C(=O)CS)c1", "tautomer_b": "N#Cc1cccc(C(O)=CS)c1", "delta_h_a_to_b_kcal_per_mol": 11.1, "delta_g_a_to_b_kcal_per_mol": 11.1, "b_at_equilibrium": "<1"}
{"tautomer_a": "N#Cc1cccc(C(=O)C[N+](=O)[O-])c1", "tautomer_b": "N#Cc1cccc(C(O)=C=[N+]([O-])O)c1", "delta_h_a_to_b_kcal_per_mol": 46.5, "delta_g_a_to_b_kcal_per_mol": 46.0, "b_at_equilibrium": "<1"}
{"tautomer_a": "N#Cc1cccc(C(=O)C[N+](=O)[O-])c1", "tautomer_b": "N#Cc1cccc(C(O)=C[N+](=O)[O-])c1", "delta_h_a_to_b_kcal_per_mol": -1.2, "delta_g_a_to_b_kcal_per_mol": -0.2, "b_at_equilibrium": 57}
{"tautomer_a": "N#Cc1cccc(C(=O)C[N+](=O)[O-])c1", "tautomer_b": "N#Cc1cccc(C(=O)C=[N+]([O-])O)c1", "delta_h_a_to_b_kcal_per_mol": 2.3, "delta_g_a_to_b_kcal_per_mol": 3.5, "b_at_equilibrium": "<1"}
{"tautomer_a": "NC(=O)CC(=O)c1cccc(C(=O)O)c1", "tautomer_b": "N=C(O)C=C(O)c1cccc(C(=O)O)c1", "delta_h_a_to_b_kcal_per_mol": 15.6, "delta_g_a_to_b_kcal_per_mol": 16.3, "b_at_equilibrium": "<1"}
{"tautomer_a": "NC(=O)CC(=O)c1cccc(C(=O)O)c1", "tautomer_b": "NC(=O)C=C(O)c1cccc(C(=O)O)c1", "delta_h_a_to_b_kcal_per_mol": -1.8, "delta_g_a_to_b_kcal_per_mol": -1.8, "b_at_equilibrium": 95}
{"tautomer_a": "NC(=O)CC(=O)c1cccc(C(=O)O)c1", "tautomer_b": "N=C(O)CC(=O)c1cccc(C(=O)O)c1", "delta_h_a_to_b_kcal_per_mol": 13.0, "delta_g_a_to_b_kcal_per_mol": 13.2, "b_at_equilibrium": "<1"}
{"tautomer_a": "NC(=O)CC(=O)c1cccc(C(=O)O)c1", "tautomer_b": "NC(O)=CC(=O)c1cccc(C(=O)O)c1", "delta_h_a_to_b_kcal_per_mol": 2.6, "delta_g_a_to_b_kcal_per_mol": 3.1, "b_at_equilibrium": "<1"}
{"tautomer_a": "NC(=O)CC(=O)c1cccc(C(N)=O)c1", "tautomer_b": "N=C(O)C=C(O)c1cccc(C(N)=O)c1", "delta_h_a_to_b_kcal_per_mol": 14.2, "delta_g_a_to_b_kcal_per_mol": 15.1, "b_at_equilibrium": "<1"}
{"tautomer_a": "NC(=O)CC(=O)c1cccc(C(N)=O)c1", "tautomer_b": "NC(=O)C=C(O)c1cccc(C(N)=O)c1", "delta_h_a_to_b_kcal_per_mol": 0.2, "delta_g_a_to_b_kcal_per_mol": 0.5, "b_at_equilibrium": 30}
{"tautomer_a": "NC(=O)CC(=O)c1cccc(C(N)=O)c1", "tautomer_b": "N=C(O)c1cccc(C(=O)CC(N)=O)c1", "delta_h_a_to_b_kcal_per_mol": 13.2, "delta_g_a_to_b_kcal_per_mol": 13.4, "b_at_equilibrium": "<1"}